Effects of one substituent (computed, gas phase)

Length of the C:N bond:

substituent: molecule | length of the C:N bond (Å)
- isopropyl: CC(C)c1cc(N(C)C)no1 | 1.315
- tert-butyl: CN(C)c1cc(C(C)(C)C)on1 | 1.315
- ethyl: CCc1cc(N(C)C)no1 | 1.315
- methyl: Cc1cc(N(C)C)no1 | 1.315
- benzyl: CN(C)c1cc(Cc2ccccc2)on1 | 1.316
- dimethylamino: CN(C)c1cc(N(C)C)on1 | 1.316
- cyclopropyl: CN(C)c1cc(C2CC2)on1 | 1.316
- aminomethyl: CN(C)c1cc(CN)on1 | 1.316
- methoxy: COc1cc(N(C)C)no1 | 1.316
- H: CN(C)c1ccon1 | 1.316
- amino: CN(C)c1cc(N)on1 | 1.316
- hydroxymethyl: CN(C)c1cc(CO)on1 | 1.317
- acetoxy: CC(=O)Oc1cc(N(C)C)no1 | 1.317
- vinyl: C=Cc1cc(N(C)C)no1 | 1.317
- acetamido: CC(=O)Nc1cc(N(C)C)no1 | 1.317
- methylthio: CSc1cc(N(C)C)no1 | 1.317
- phenyl: CN(C)c1cc(-c2ccccc2)on1 | 1.317
- ethynyl: C#Cc1cc(N(C)C)no1 | 1.318
- trifluoromethyl: CN(C)c1cc(C(F)(F)F)on1 | 1.318
- bromo: CN(C)c1cc(Br)on1 | 1.319
- hydroxy: CN(C)c1cc(O)on1 | 1.319
- chloro: CN(C)c1cc(Cl)on1 | 1.319
- cyano: CN(C)c1cc(C#N)on1 | 1.320
- fluoro: CN(C)c1cc(F)on1 | 1.320
- methylsulfonyl: CN(C)c1cc(S(C)(=O)=O)on1 | 1.320
- methoxycarbonyl: COC(=O)c1cc(N(C)C)no1 | 1.320
- carbamoyl: CN(C)c1cc(C(N)=O)on1 | 1.320
- carboxy: CN(C)c1cc(C(=O)O)on1 | 1.321
- acetyl: CC(=O)c1cc(N(C)C)no1 | 1.322
- formyl: CN(C)c1cc(C=O)on1 | 1.323
- nitro: CN(C)c1cc([N+](=O)[O-])on1 | 1.323

Length of the C=C bond:

substituent: molecule | length of the C=C bond (Å)
- vinyl: C=CCOC(=O)C=C | 1.332
- H: C=CC(=O)OC | 1.332
- carboxy: C=CC(=O)OCC(=O)O | 1.332
- cyclopropyl: C=CC(=O)OCC1CC1 | 1.332
- methyl: C=CC(=O)OCC | 1.332
- ethyl: C=CC(=O)OCCC | 1.332
- ethynyl: C#CCOC(=O)C=C | 1.332
- methylthio: C=CC(=O)OCSC | 1.332
- cyclobutyl: C=CC(=O)OCC1CCC1 | 1.332
- tert-butyl: C=CC(=O)OCC(C)(C)C | 1.332
- acetyl: C=CC(=O)OCC(C)=O | 1.332
- 4-methoxyphenyl: C=CC(=O)OCc1ccc(OC)cc1 | 1.332
- 2-furyl: C=CC(=O)OCc1ccco1 | 1.332
- methoxymethyl: C=CC(=O)OCCOC | 1.332
- 4-aminophenyl: C=CC(=O)OCc1ccc(N)cc1 | 1.332
- 4-methylphenyl: C=CC(=O)OCc1ccc(C)cc1 | 1.332
- silyl: C=CC(=O)OC[SiH3] | 1.332
- phenyl: C=CC(=O)OCc1ccccc1 | 1.332
- isopropyl: C=CC(=O)OCC(C)C | 1.332
- 2-oxopropyl: C=CC(=O)OCCC(C)=O | 1.332
- 4-cyanophenyl: C=CC(=O)OCc1ccc(C#N)cc1 | 1.332
- carboxymethyl: C=CC(=O)OCCC(=O)O | 1.332
- isopropenyl: C=CC(=O)OCC(=C)C | 1.332
- dimethylamino: C=CC(=O)OCN(C)C | 1.332
- 4-pyridyl: C=CC(=O)OCc1ccncc1 | 1.332
- phenoxy: C=CC(=O)OCOc1ccccc1 | 1.332
- 2-thienyl: C=CC(=O)OCc1cccs1 | 1.332
- 4-chlorophenyl: C=CC(=O)OCc1ccc(Cl)cc1 | 1.332
- difluoromethyl: C=CC(=O)OCC(F)F | 1.332
- acetamido: C=CC(=O)OCNC(C)=O | 1.332
- formyl: C=CC(=O)OCC=O | 1.332
- cyanomethyl: C=CC(=O)OCCC#N | 1.332
- cyano: C=CC(=O)OCC#N | 1.332
- trifluoromethyl: C=CC(=O)OCC(F)(F)F | 1.332
- nitro: C=CC(=O)OC[N+](=O)[O-] | 1.332
- fluoro: C=CC(=O)OCF | 1.332
- chloro: C=CC(=O)OCCl | 1.332
- methoxycarbonyl: C=CC(=O)OCC(=O)OC | 1.333
- methoxy: C=CC(=O)OCOC | 1.333
- acetoxy: C=CC(=O)OCOC(C)=O | 1.333

Length of the C=O bond:

substituent: molecule | length of the C=O bond (Å)
- bromo: NCOC(=O)NCBr | 1.206
- nitro: NCOC(=O)NC[N+](=O)[O-] | 1.206
- cyano: N#CCNC(=O)OCN | 1.208
- trifluoromethyl: NCOC(=O)NCC(F)(F)F | 1.209
- chloro: NCOC(=O)NCCl | 1.209
- fluoro: NCOC(=O)NCF | 1.209
- ethynyl: C#CCNC(=O)OCN | 1.209
- carboxy: NCOC(=O)NCC(=O)O | 1.209
- acetoxy: CC(=O)OCNC(=O)OCN | 1.210
- methoxy: COCNC(=O)OCN | 1.210
- mercapto: NCOC(=O)NCS | 1.211
- methylthio: CSCNC(=O)OCN | 1.211
- dimethylamino: CN(C)CNC(=O)OCN | 1.212
- vinyl: C=CCNC(=O)OCN | 1.212
- methyl: CCNC(=O)OCN | 1.212
- ethyl: CCCNC(=O)OCN | 1.212
- formyl: NCOC(=O)NCC=O | 1.212
- benzyl: NCOC(=O)NCCc1ccccc1 | 1.212
- cyclopropyl: NCOC(=O)NCC1CC1 | 1.212
- acetyl: CC(=O)CNC(=O)OCN | 1.212
- phenyl: NCOC(=O)NCc1ccccc1 | 1.213
- aminomethyl: NCCNC(=O)OCN | 1.213
- amino: NCNC(=O)OCN | 1.213
- methylsulfonyl: CS(=O)(=O)CNC(=O)OCN | 1.213
- acetamido: CC(=O)NCNC(=O)OCN | 1.213
- tert-butyl: CC(C)(C)CNC(=O)OCN | 1.214
- isopropyl: CC(C)CNC(=O)OCN | 1.214
- hydroxy: NCOC(=O)NCO | 1.214
- H: CNC(=O)OCN | 1.215
- methoxycarbonyl: COC(=O)CNC(=O)OCN | 1.215
- hydroxymethyl: NCOC(=O)NCCO | 1.219
- carbamoyl: NCOC(=O)NCC(N)=O | 1.219